## Calculated bond dissociation enthalpy by substituent (isolated molecules, 298.15 K, machine-learned potential, ±2 kJ/mol)

| substituent | molecule | product | bond dissociation enthalpy (kJ/mol) |
| --- | --- | --- | --- |
| azido | [N-]=[N+]=NCC(=O)OCO | [N-]=[N+]=NCC(=O)O[CH]O + [H] | 412.4 |
| 4-pyridyl | O=C(Cc1ccncc1)OCO | O=C(Cc1ccncc1)O[CH]O + [H] | 411.8 |
| amino | NCC(=O)OCO | NCC(=O)O[CH]O + [H] | 410.7 |
| methylthio | CSCC(=O)OCO | CSCC(=O)O[CH]O + [H] | 411.1 |
| carbamoyl | NC(=O)CC(=O)OCO | NC(=O)CC(=O)O[CH]O + [H] | 412.2 |
| acetoxy | CC(=O)OCC(=O)OCO | CC(=O)OCC(=O)O[CH]O + [H] | 411.3 |
| nitro | O=C(C[N+](=O)[O-])OCO | O=C(C[N+](=O)[O-])O[CH]O + [H] | 414.3 |
| aminomethyl | NCCC(=O)OCO | NCCC(=O)O[CH]O + [H] | 410.8 |
| isopropyl | CC(C)CC(=O)OCO | CC(C)CC(=O)O[CH]O + [H] | 410.3 |
| hydroxymethyl | O=C(CCO)OCO | O=C(CCO)O[CH]O + [H] | 403.1 |
| fluoro | O=C(CF)OCO | O=C(CF)O[CH]O + [H] | 412.1 |
| vinyl | C=CCC(=O)OCO | C=CCC(=O)O[CH]O + [H] | 410.7 |
| formyl | O=CCC(=O)OCO | O=CCC(=O)O[CH]O + [H] | 412.4 |
| acetyl | CC(=O)CC(=O)OCO | CC(=O)CC(=O)O[CH]O + [H] | 413.2 |
| methyl | CCC(=O)OCO | CCC(=O)O[CH]O + [H] | 410.3 |
| ethynyl | C#CCC(=O)OCO | C#CCC(=O)O[CH]O + [H] | 411.6 |
| phenyl | O=C(Cc1ccccc1)OCO | O=C(Cc1ccccc1)O[CH]O + [H] | 411.1 |
| methoxycarbonyl | COC(=O)CC(=O)OCO | COC(=O)CC(=O)O[CH]O + [H] | 413.3 |
| benzyl | O=C(CCc1ccccc1)OCO | O=C(CCc1ccccc1)O[CH]O + [H] | 411.2 |
| acetamido | CC(=O)NCC(=O)OCO | CC(=O)NCC(=O)O[CH]O + [H] | 412.2 |
| bromo | O=C(CBr)OCO | O=C(CBr)O[CH]O + [H] | 412.2 |
| hydroxy | O=C(CO)OCO | O=C(CO)O[CH]O + [H] | 412.3 |
| cyano | N#CCC(=O)OCO | N#CCC(=O)O[CH]O + [H] | 413.3 |
| ethyl | CCCC(=O)OCO | CCCC(=O)O[CH]O + [H] | 410.2 |
| 2-furyl | O=C(Cc1ccco1)OCO | O=C(Cc1ccco1)O[CH]O + [H] | 411.0 |
| H | CC(=O)OCO | CC(=O)O[CH]O + [H] | 410.4 |
| tert-butyl | CC(C)(C)CC(=O)OCO | CC(C)(C)CC(=O)O[CH]O + [H] | 410.0 |
| chloro | O=C(CCl)OCO | O=C(CCl)O[CH]O + [H] | 412.1 |
| cyclopropyl | O=C(CC1CC1)OCO | O=C(CC1CC1)O[CH]O + [H] | 410.1 |
| mercapto | O=C(CS)OCO | O=C(CS)O[CH]O + [H] | 411.0 |
| dimethylamino | CN(C)CC(=O)OCO | CN(C)CC(=O)O[CH]O + [H] | 410.7 |
| carboxy | O=C(O)CC(=O)OCO | O=C(O)CC(=O)O[CH]O + [H] | 413.4 |
| methylsulfonyl | CS(=O)(=O)CC(=O)OCO | CS(=O)(=O)CC(=O)O[CH]O + [H] | 414.1 |
| methoxy | COCC(=O)OCO | COCC(=O)O[CH]O + [H] | 411.1 |
| trifluoromethyl | O=C(CC(F)(F)F)OCO | O=C(CC(F)(F)F)O[CH]O + [H] | 412.4 |

| substituent | molecule | product | bond dissociation enthalpy (kJ/mol) |
| --- | --- | --- | --- |
| aminomethyl | NCc1c[nH]c2cc(S)ccc12 | NCc1c[nH]c2cc(S)[c]cc12 + [H] | 473.9 |
| isopropyl | CC(C)c1c[nH]c2cc(S)ccc12 | CC(C)c1c[nH]c2cc(S)[c]cc12 + [H] | 473.5 |
| methoxy | COc1c[nH]c2cc(S)ccc12 | COc1c[nH]c2cc(S)[c]cc12 + [H] | 474.5 |
| methyl | Cc1c[nH]c2cc(S)ccc12 | Cc1c[nH]c2cc(S)[c]cc12 + [H] | 473.8 |
| phenyl | Sc1ccc2c(-c3ccccc3)c[nH]c2c1 | Sc1[c]cc2c(-c3ccccc3)c[nH]c2c1 + [H] | 473.6 |
| amino | Nc1c[nH]c2cc(S)ccc12 | Nc1c[nH]c2cc(S)[c]cc12 + [H] | 474.3 |
| methylthio | CSc1c[nH]c2cc(S)ccc12 | CSc1c[nH]c2cc(S)[c]cc12 + [H] | 473.7 |
| methoxycarbonyl | COC(=O)c1c[nH]c2cc(S)ccc12 | COC(=O)c1c[nH]c2cc(S)[c]cc12 + [H] | 473.3 |
| acetyl | CC(=O)c1c[nH]c2cc(S)ccc12 | CC(=O)c1c[nH]c2cc(S)[c]cc12 + [H] | 473.0 |
| vinyl | C=Cc1c[nH]c2cc(S)ccc12 | C=Cc1c[nH]c2cc(S)[c]cc12 + [H] | 473.5 |
| H | Sc1ccc2cc[nH]c2c1 | Sc1[c]cc2cc[nH]c2c1 + [H] | 473.9 |
| acetoxy | CC(=O)Oc1c[nH]c2cc(S)ccc12 | CC(=O)Oc1c[nH]c2cc(S)[c]cc12 + [H] | 474.3 |
| cyano | N#Cc1c[nH]c2cc(S)ccc12 | N#Cc1c[nH]c2cc(S)[c]cc12 + [H] | 474.6 |
| acetamido | CC(=O)Nc1c[nH]c2cc(S)ccc12 | CC(=O)Nc1c[nH]c2cc(S)[c]cc12 + [H] | 474.8 |
| formyl | O=Cc1c[nH]c2cc(S)ccc12 | O=Cc1c[nH]c2cc(S)[c]cc12 + [H] | 473.2 |
| cyclopropyl | Sc1ccc2c(C3CC3)c[nH]c2c1 | Sc1[c]cc2c(C3CC3)c[nH]c2c1 + [H] | 473.6 |
| chloro | Sc1ccc2c(Cl)c[nH]c2c1 | Sc1[c]cc2c(Cl)c[nH]c2c1 + [H] | 474.5 |
| carboxy | O=C(O)c1c[nH]c2cc(S)ccc12 | O=C(O)c1c[nH]c2cc(S)[c]cc12 + [H] | 473.4 |
| bromo | Sc1ccc2c(Br)c[nH]c2c1 | Sc1[c]cc2c(Br)c[nH]c2c1 + [H] | 474.5 |
| mercapto | Sc1ccc2c(S)c[nH]c2c1 | Sc1[c]cc2c(S)c[nH]c2c1 + [H] | 472.9 |
| nitro | O=[N+]([O-])c1c[nH]c2cc(S)ccc12 | O=[N+]([O-])c1c[nH]c2cc(S)[c]cc12 + [H] | 474.1 |
| carbamoyl | NC(=O)c1c[nH]c2cc(S)ccc12 | NC(=O)c1c[nH]c2cc(S)[c]cc12 + [H] | 473.5 |
| ethyl | CCc1c[nH]c2cc(S)ccc12 | CCc1c[nH]c2cc(S)[c]cc12 + [H] | 473.7 |
| benzyl | Sc1ccc2c(Cc3ccccc3)c[nH]c2c1 | Sc1[c]cc2c(Cc3ccccc3)c[nH]c2c1 + [H] | 473.6 |
| tert-butyl | CC(C)(C)c1c[nH]c2cc(S)ccc12 | CC(C)(C)c1c[nH]c2cc(S)[c]cc12 + [H] | 473.5 |
| trifluoromethyl | FC(F)(F)c1c[nH]c2cc(S)ccc12 | FC(F)(F)c1c[nH]c2cc(S)[c]cc12 + [H] | 474.4 |
| ethynyl | C#Cc1c[nH]c2cc(S)ccc12 | C#Cc1c[nH]c2cc(S)[c]cc12 + [H] | 473.9 |
| dimethylamino | CN(C)c1c[nH]c2cc(S)ccc12 | CN(C)c1c[nH]c2cc(S)[c]cc12 + [H] | 473.8 |
| methylsulfonyl | CS(=O)(=O)c1c[nH]c2cc(S)ccc12 | CS(=O)(=O)c1c[nH]c2cc(S)[c]cc12 + [H] | 474.3 |
| hydroxymethyl | OCc1c[nH]c2cc(S)ccc12 | OCc1c[nH]c2cc(S)[c]cc12 + [H] | 473.6 |
| hydroxy | Oc1c[nH]c2cc(S)ccc12 | Oc1c[nH]c2cc(S)[c]cc12 + [H] | 474.6 |
| fluoro | Fc1c[nH]c2cc(S)ccc12 | Fc1c[nH]c2cc(S)[c]cc12 + [H] | 474.7 |